Conformers (calculated, gas phase, atoms numbered as in the SMILES, hydrogens last, ±0.4 kJ/mol):

**N#C[C@@]1(B(O)O)CC[C@H]2C[C@H]21**

conformer: shape | energy above the lowest (kJ/mol)
1: C2-C3-B4-O5 179°; C3-B4-O5-H12 -179°; C3-B4-O6-H13 0° | 0.0
2: C2-C3-B4-O5 23°; C3-B4-O5-H12 -7°; C3-B4-O6-H13 6° | 8.8
3: C2-C3-B4-O5 -178°; C3-B4-O5-H12 -180°; C3-B4-O6-H13 -1° | 12.8
4: C2-C3-B4-O5 113°; C3-B4-O5-H12 180°; C3-B4-O6-H13 178° | 20.4

**O=C(O)[C@@H]1CCS[C@@H]2CN[C@H]3CNC[C@@H]3C[C@H]21**

1: O1-C2-O3-H18 -1°; O1-C2-C4-C5 79°; C2 on C4 equatorial; C9 on C8 equatorial; C16 on C17 equatorial | 0.0
2: O1-C2-O3-H18 0°; O1-C2-C4-C5 -109°; C2 on C4 equatorial; C9 on C8 equatorial; C16 on C17 equatorial | 0.8
3: O1-C2-O3-H18 -1°; O1-C2-C4-C5 88°; C2 on C4 equatorial; C9 on C8 equatorial; C16 on C17 equatorial | 4.3
4: O1-C2-O3-H18 -1°; O1-C2-C4-C5 87°; C2 on C4 equatorial; C9 on C8 equatorial; C16 on C17 equatorial | 4.7
5: O1-C2-O3-H18 2°; O1-C2-C4-C5 -22° | 9.2

**O=C(O)[C@@H]1CCS[C@@H]2CN[C@H]3CNC[C@H]3C[C@H]21**

1: O1-C2-O3-H18 -1°; O1-C2-C4-C5 92°; C2 on C4 equatorial; C9 on C8 equatorial; C16 on C17 equatorial | 0.0
2: O1-C2-O3-H18 -1°; O1-C2-C4-C5 86°; C2 on C4 equatorial; C9 on C8 equatorial; C16 on C17 equatorial | 0.1
3: O1-C2-O3-H18 -1°; O1-C2-C4-C5 86°; C2 on C4 equatorial; C9 on C8 equatorial; C16 on C17 equatorial | 0.2
4: O1-C2-O3-H18 1°; O1-C2-C4-C5 -101°; C2 on C4 equatorial; C9 on C8 equatorial; C16 on C17 equatorial | 2.3
5: O1-C2-O3-H18 -1°; O1-C2-C4-C5 89°; C2 on C4 equatorial; C9 on C8 equatorial; C16 on C17 equatorial | 14.1

**CC#CC[C@@H](C#N)C(C)(C)C**

1: C3-C4-C5-C6 62°; C4-C5-C8-C9 61° | 0.0
2: C3-C4-C5-C6 153°; C4-C5-C8-C9 175° | 3.5
3: C3-C4-C5-C6 -58°; C4-C5-C8-C9 51° | 4.0